## Deprotonation enthalpies, calculated (gas phase, 298.15 K, from a machine-learned potential, ±2 kJ/mol)

### O=Cc1nc(S)cs1

| ion formed | atom | deprotonation enthalpy (kJ/mol) |
| --- | --- | --- |
| O=Cc1nc([S-])cs1 | S | 1382.3 |

### O=[N+]([O-])c1csc(CO)n1

| ion formed | atom | deprotonation enthalpy (kJ/mol) |
| --- | --- | --- |
| O=[N+]([O-])c1csc(C[O-])n1 | O | 1455.4 |